Relaxed molecules, computed positions (Å). Atoms in the order of the SMILES, hydrogens last

**SCC[C@@H](Cl)Br**

atom x y z
S1 1.944 0.881 -0.658
C2 0.198 1.182 -0.263
C3 -0.658 -0.076 -0.228
C4 -0.192 -1.085 0.799
Cl5 -0.318 -0.436 2.444
Br6 -1.227 -2.717 0.644
H7 1.742 0.448 -1.908
H8 0.211 1.665 0.712
H9 -0.214 1.890 -0.978
H10 -0.636 -0.567 -1.202
H11 -1.694 0.189 -0.013
H12 0.842 -1.372 0.652

Bonds of each atom but hydrogen, with their lengths:
S1: C2 1.815, H7 1.338
C2: S1 1.815, C3 1.522, H8 1.088, H9 1.087
C3: C2 1.522, C4 1.513, H10 1.091, H11 1.091
C4: C3 1.513, Cl5 1.773, Br6 1.939, H12 1.083
Cl5: C4 1.773
Br6: C4 1.939

**C=C/C=C(\C=O)S(C)(=O)=O**

atom x y z
C1 -2.639 -1.094 1.850
C2 -1.450 -0.488 1.720
C3 -0.950 -0.159 0.402
C4 0.215 0.454 0.106
C5 1.236 0.932 1.069
O6 1.230 0.669 2.252
S7 0.538 0.809 -1.595
C8 1.823 -0.327 -2.017
O9 -0.620 0.463 -2.363
O10 1.089 2.131 -1.656
H11 -3.236 -1.342 0.982
H12 -3.036 -1.351 2.821
H13 -0.846 -0.241 2.579
H14 -1.591 -0.412 -0.437
H15 2.025 1.564 0.634
H16 2.091 -0.106 -3.049
H17 1.445 -1.341 -1.928
H18 2.678 -0.162 -1.365

Bonds of each atom but hydrogen, with their lengths:
C1: C2 1.341, H11 1.082, H12 1.080
C2: C1 1.341, C3 1.448, H13 1.079
C3: C2 1.448, C4 1.349, H14 1.086
C4: C3 1.349, C5 1.483, S7 1.767
C5: C4 1.483, O6 1.212, H15 1.101
O6: C5 1.212
S7: C4 1.767, C8 1.766, O9 1.432, O10 1.434
C8: S7 1.766, H16 1.089, H17 1.086, H18 1.088
O9: S7 1.432
O10: S7 1.434

**O=C1OCC[C@@H]1C1CC1**

atom x y z
O1 0.663 -1.026 2.199
C2 0.485 -1.053 1.016
O3 1.427 -1.513 0.156
C4 0.968 -1.400 -1.201
C5 -0.550 -1.285 -1.106
C6 -0.737 -0.588 0.240
C7 -0.758 0.922 0.119
C8 -0.444 1.810 1.285
C9 0.509 1.738 0.123
H10 1.419 -0.512 -1.643
H11 1.310 -2.282 -1.733
H12 -0.973 -0.725 -1.937
H13 -0.998 -2.278 -1.089
H14 -1.627 -0.922 0.769
H15 -1.537 1.276 -0.544
H16 -0.135 1.329 2.201
H17 -1.034 2.705 1.404
H18 0.566 2.583 -0.547
H19 1.446 1.225 0.288

Bonds of each atom but hydrogen, with their lengths:
O1: C2 1.197
C2: O1 1.197, O3 1.356, C6 1.520
O3: C2 1.356, C4 1.437
C4: O3 1.437, C5 1.525, H10 1.090, H11 1.085
C5: C4 1.525, C6 1.527, H12 1.088, H13 1.090
C6: C2 1.520, C5 1.527, C7 1.515, H14 1.088
C7: C6 1.515, C8 1.499, C9 1.507, H15 1.082
C8: C7 1.499, C9 1.505, H16 1.080, H17 1.079
C9: C7 1.507, C8 1.505, H18 1.080, H19 1.081

**C=C([SiH3])/C=C/Cl**

atom x y z
C1 0.061 -1.733 0.849
C2 0.030 -0.516 0.273
Si3 0.903 0.903 1.117
C4 -0.684 -0.344 -0.989
C5 -0.765 0.822 -1.636
Cl6 -1.614 0.994 -3.124
H7 -0.433 -2.584 0.395
H8 0.577 -1.906 1.783
H9 -0.047 1.989 1.431
H10 1.957 1.463 0.246
H11 1.502 0.388 2.361
H12 -1.170 -1.215 -1.416
H13 -0.315 1.741 -1.289

Bonds of each atom but hydrogen, with their lengths:
C1: C2 1.347, H7 1.084, H8 1.081
C2: C1 1.347, Si3 1.868, C4 1.460
Si3: C2 1.868, H9 1.477, H10 1.478, H11 1.474
C4: C2 1.460, C5 1.336, H12 1.085
C5: C4 1.336, Cl6 1.722, H13 1.080
Cl6: C5 1.722

**Nc1ccc([C@@H]2C=C2B(O)O)cc1**

atom x y z
N1 2.435 3.179 -0.523
C2 1.412 2.237 -0.383
C3 1.431 1.313 0.663
C4 0.382 0.421 0.839
C5 -0.721 0.420 -0.020
C6 -1.840 -0.548 0.137
C7 -2.163 -1.165 1.453
C8 -1.553 -1.970 0.633
B9 -0.688 -3.192 0.253
O10 0.451 -3.018 -0.478
O11 -1.049 -4.441 0.636
C12 -0.730 1.347 -1.062
C13 0.313 2.244 -1.244
H14 2.539 3.539 -1.458
H15 3.321 2.882 -0.151
H16 2.270 1.300 1.348
H17 0.420 -0.283 1.659
H18 -2.636 -0.426 -0.592
H19 -2.501 -0.969 2.455
H20 0.616 -2.096 -0.689
H21 -0.419 -5.097 0.328
H22 -1.572 1.368 -1.744
H23 0.277 2.958 -2.057

Bonds of each atom but hydrogen, with their lengths:
N1: C2 1.398, H14 1.007, H15 1.006
C2: N1 1.398, C3 1.396, C13 1.396
C3: C2 1.396, C4 1.388, H16 1.083
C4: C3 1.388, C5 1.398, H17 1.081
C5: C4 1.398, C6 1.488, C12 1.395
C6: C5 1.488, C7 1.489, C8 1.533, H18 1.086
C7: C6 1.489, C8 1.301, H19 1.075
C8: C6 1.533, C7 1.301, B9 1.545
B9: C8 1.545, O10 1.365, O11 1.355
O10: B9 1.365, H20 0.960
O11: B9 1.355, H21 0.960
C12: C5 1.395, C13 1.388, H22 1.084
C13: C2 1.396, C12 1.388, H23 1.083

**COc1ccc([C@@H](O)/C=C/CC#N)cc1**

atom x y z
C1 -0.369 -4.947 0.287
O2 -0.712 -3.819 1.068
C3 -0.621 -2.604 0.468
C4 -0.234 -2.406 -0.852
C5 -0.189 -1.106 -1.361
C6 -0.512 -0.011 -0.575
C7 -0.465 1.393 -1.132
O8 -1.714 2.058 -0.982
C9 0.592 2.212 -0.454
C10 0.345 3.319 0.238
C11 1.392 4.149 0.932
C12 2.749 3.631 0.762
N13 3.814 3.207 0.616
C14 -0.893 -0.229 0.754
C15 -0.952 -1.507 1.271
H16 -1.020 -5.037 -0.584
H17 0.671 -4.897 -0.040
H18 -0.505 -5.809 0.932
H19 0.026 -3.235 -1.491
H20 0.106 -0.955 -2.392
H21 -0.206 1.324 -2.196
H22 -2.397 1.448 -1.266
H23 1.603 1.833 -0.551
H24 -0.670 3.681 0.323
H25 1.181 4.208 2.001
H26 1.371 5.172 0.555
H27 -1.142 0.619 1.378
H28 -1.248 -1.689 2.294

Bonds of each atom but hydrogen, with their lengths:
C1: O2 1.414, H16 1.091, H17 1.091, H18 1.085
O2: C1 1.414, C3 1.358
C3: O2 1.358, C4 1.390, C15 1.399
C4: C3 1.390, C5 1.397, H19 1.078
C5: C4 1.397, C6 1.386, H20 1.083
C6: C5 1.386, C7 1.511, C14 1.400
C7: C6 1.511, O8 1.423, C9 1.499, H21 1.097
O8: C7 1.423, H22 0.959
C9: C7 1.499, C10 1.329, H23 1.084
C10: C9 1.329, C11 1.506, H24 1.081
C11: C10 1.506, C12 1.462, H25 1.091, H26 1.090
C12: C11 1.462, N13 1.156
N13: C12 1.156
C14: C6 1.400, C15 1.380, H27 1.082
C15: C3 1.399, C14 1.380, H28 1.080